Computed enthalpies of isomers (isolated molecules, 298.15 K)

**C15H14N8O (±1.4 kJ/mol)**

isomer: relative enthalpy (kJ/mol)
C(=N/c1cnnc2c1CCCC2)/n1cccc1/N=N/c1ncno1: 17
C(=N\c1cnnc2c1CCCC2)/n1cccc1/N=N/c1ncno1: 0

**C17H14N2O3S (±4 kJ/mol)**

CS(=O)(=O)c1cccc2ccc(C(=O)Nc3ccncc3)cc12: 34
NS(=O)(=O)c1cccc(C(=O)Nc2ccc3ccccc3c2)c1: 0

**C9H12Br2S2 (±1 kJ/mol)**

C#C[C@]1(Br)CC[C@@H](Br)CS[C@@H](S)C1: 5
C#C[C@]1(Br)CC[C@@H](Br)CS[C@H](S)C1: 4
C#C[C@]1(Br)CC[C@H](Br)CS[C@H](S)C1: 0
C#C[C@]1(Br)CC[C@H](Br)CS[C@@H](S)C1: 0

**C12H16ClF2N3O (±1.2 kJ/mol)**

O=C[C@H]1CCC[C@](F)([C@H](F)Cn2cnnc2Cl)CC1: 3
O=C[C@H]1CCC[C@](F)([C@@H](F)Cn2cnnc2Cl)CC1: 1
O=C[C@H]1CCC[C@@](F)([C@@H](F)Cn2cnnc2Cl)CC1: 1
O=C[C@H]1CCC[C@@](F)([C@H](F)Cn2cnnc2Cl)CC1: 0

**C4H8O4 (±0.8 kJ/mol)**

O=C[C@H](O)[C@H](O)CO: 3
O=C[C@H](O)[C@@H](O)CO: 0

**C7H5FN4O3 (±3 kJ/mol)**

Cc1onc(C(=O)Nc2cnno2)c1F: 135
Nc1c(C(=O)Nc2ncon2)coc1F: 0

**C12H17BrN4O3S (±1.3 kJ/mol)**

CC(=O)N[C@H]1c2cnsc2[C@H]([C@H](C)N)[C@H]([N+](=O)[O-])C[C@@H]1Br: 14
CC(=O)N[C@H]1c2cnsc2[C@H]([C@@H](C)N)[C@H]([N+](=O)[O-])C[C@H]1Br: 5
CC(=O)N[C@H]1c2cnsc2[C@H]([C@H](C)N)[C@@H]([N+](=O)[O-])C[C@@H]1Br: 3
CC(=O)N[C@H]1c2cnsc2[C@H]([C@H](C)N)[C@H]([N+](=O)[O-])C[C@H]1Br: 0

**C11H10S (±0.9 kJ/mol)**

C=C(/C=C\C#CC)c1cccs1: 7
C=C(/C=C/C#CC)c1cccs1: 0